# Calculated conformers of CC(C)(C)[C@@H]1C[C@@H](C2CC2)CCC1=O (gas phase, atoms numbered as in the SMILES, hydrogens last, ±0.4 kJ/mol)

conformer  shape                                ΔE (kJ/mol)
1          C1-C2-C5-C6 -177°; C6-C7-C8-C9 -81°  0.0
2          C1-C2-C5-C6 170°; C6-C7-C8-C9 -83°   5.7
3          C1-C2-C5-C6 66°; C6-C7-C8-C9 -82°    8.7
4          C1-C2-C5-C6 179°; C6-C7-C8-C9 -165°  11.0
5          C1-C2-C5-C6 -72°; C6-C7-C8-C9 154°   13.3